## Conformers, computed (gas phase, atoms numbered as in the SMILES, hydrogens last, machine-learned potential, ±0.4 kJ/mol)

### FC(F)(F)OCOC#CN1CCCC1

{"conformer": "1", "shape": "F1-C2-O5-C6 63°; C2-O5-C6-O7 86°; O5-C6-O7-C8 69°", "relative_energy_kj_per_mol": 0.00}
{"conformer": "2", "shape": "F1-C2-O5-C6 179°; C2-O5-C6-O7 84°; O5-C6-O7-C8 70°", "relative_energy_kj_per_mol": 0.31}
{"conformer": "3", "shape": "F1-C2-O5-C6 66°; C2-O5-C6-O7 -79°; O5-C6-O7-C8 -69°", "relative_energy_kj_per_mol": 0.42}
{"conformer": "4", "shape": "F1-C2-O5-C6 60°; C2-O5-C6-O7 -129°; O5-C6-O7-C8 72°", "relative_energy_kj_per_mol": 4.40}
{"conformer": "5", "shape": "F1-C2-O5-C6 64°; C2-O5-C6-O7 90°; O5-C6-O7-C8 179°", "relative_energy_kj_per_mol": 5.32}

### COC(=O)c1nc(Br)c(C(N)=O)s1

{"conformer": "1", "shape": "C1-O2-C3-O4 0°; O2-C3-C5-N6 0°; C7-C9-C10-N11 0°; C9-C10-N11-H17 -180°", "relative_energy_kj_per_mol": 0.00}
{"conformer": "2", "shape": "C1-O2-C3-O4 0°; O2-C3-C5-N6 -180°; C7-C9-C10-N11 0°; C9-C10-N11-H17 0°", "relative_energy_kj_per_mol": 2.69}
{"conformer": "3", "shape": "C1-O2-C3-O4 0°; O2-C3-C5-N6 0°; C7-C9-C10-N11 179°; C9-C10-N11-H17 178°", "relative_energy_kj_per_mol": 17.51}
{"conformer": "4", "shape": "C1-O2-C3-O4 0°; O2-C3-C5-N6 -179°; C7-C9-C10-N11 153°; C9-C10-N11-H17 -24°", "relative_energy_kj_per_mol": 19.87}
{"conformer": "5", "shape": "C1-O2-C3-O4 -178°; O2-C3-C5-N6 2°; C7-C9-C10-N11 0°; C9-C10-N11-H17 180°", "relative_energy_kj_per_mol": 29.88}

18
COC(=O)c1nc(Br)c(C(N)=O)s1 conformer 1, 0.00 kJ/mol
C 0.063 -0.697 -4.162
O -0.053 -0.836 -2.738
C 0.197 0.277 -2.064
O 0.500 1.339 -2.550
C 0.063 0.096 -0.595
N -0.265 -1.025 -0.001
C -0.291 -0.818 1.336
Br -0.746 -2.290 2.407
C 0.014 0.450 1.777
C 0.111 1.124 3.101
N -0.143 0.388 4.202
O 0.415 2.304 3.141
S 0.353 1.439 0.419
H 1.073 -0.396 -4.427
H -0.641 0.047 -4.523
H -0.168 -1.676 -4.565
H -0.082 0.854 5.088
H -0.402 -0.580 4.154

18
COC(=O)c1nc(Br)c(C(N)=O)s1 conformer 2, 2.69 kJ/mol
C 1.142 -3.432 -1.941
O 0.935 -2.214 -1.212
C -0.335 -1.789 -1.196
O -1.256 -2.342 -1.728
C -0.441 -0.525 -0.417
N -1.585 0.089 -0.244
C -1.381 1.202 0.497
Br -2.892 2.248 0.877
C -0.090 1.458 0.900
C 0.592 2.515 1.696
N -0.165 3.518 2.185
O 1.795 2.434 1.873
S 0.924 0.212 0.305
H 2.201 -3.644 -1.854
H 0.858 -3.296 -2.981
H 0.548 -4.231 -1.506
H -1.155 3.569 2.030
H 0.304 4.227 2.718

18
COC(=O)c1nc(Br)c(C(N)=O)s1 conformer 3, 17.51 kJ/mol
C -1.337 -2.536 3.014
O -0.517 -2.001 1.964
C -0.977 -0.878 1.435
O -1.989 -0.307 1.764
C -0.103 -0.358 0.354
N 1.004 -0.900 -0.072
C 1.533 -0.145 -1.071
Br 3.126 -0.731 -1.835
C 0.830 0.989 -1.420
C 1.163 1.996 -2.464
N 0.277 3.019 -2.603
O 2.158 1.901 -3.152
S -0.570 1.093 -0.428
H -0.838 -3.443 3.332
H -1.407 -1.823 3.831
H -2.333 -2.751 2.637
H 0.500 3.726 -3.278
H -0.519 3.148 -2.009

18
COC(=O)c1nc(Br)c(C(N)=O)s1 conformer 4, 19.87 kJ/mol
C -2.165 2.528 -2.086
O -1.483 1.559 -1.277
C -0.190 1.394 -1.592
O 0.389 1.982 -2.460
C 0.426 0.373 -0.702
N 1.683 0.032 -0.784
C 1.962 -0.928 0.133
Br 3.709 -1.564 0.240
C 0.919 -1.332 0.935
C 0.921 -2.361 2.010
N -0.009 -2.159 2.993
O 1.657 -3.321 1.982
S -0.488 -0.453 0.495
H -2.147 2.220 -3.128
H -1.683 3.497 -1.990
H -3.179 2.560 -1.708
H -0.367 -1.238 3.165
H 0.043 -2.788 3.775

### CC#CCN(C)C(=O)CC(=O)OC

{"conformer": "1", "shape": "C3-C4-N5-C6 79°; C4-N5-C7-O8 169°; N5-C7-C9-C10 -78°; C7-C9-C10-O11 87°; C9-C10-O12-C13 177°", "relative_energy_kj_per_mol": 0.00}
{"conformer": "2", "shape": "C3-C4-N5-C6 -85°; C4-N5-C7-O8 -176°; N5-C7-C9-C10 84°; C7-C9-C10-O11 -53°; C9-C10-O12-C13 180°", "relative_energy_kj_per_mol": 0.24}
{"conformer": "3", "shape": "C3-C4-N5-C6 -86°; C4-N5-C7-O8 -176°; N5-C7-C9-C10 84°; C7-C9-C10-O11 -52°; C9-C10-O12-C13 180°", "relative_energy_kj_per_mol": 0.31}
{"conformer": "4", "shape": "C3-C4-N5-C6 -68°; C4-N5-C7-O8 -172°; N5-C7-C9-C10 -67°; C7-C9-C10-O11 134°; C9-C10-O12-C13 178°", "relative_energy_kj_per_mol": 0.85}
{"conformer": "5", "shape": "C3-C4-N5-C6 -78°; C4-N5-C7-O8 -168°; N5-C7-C9-C10 179°; C7-C9-C10-O11 96°; C9-C10-O12-C13 175°", "relative_energy_kj_per_mol": 3.15}

### CC(=O)Nc1cc(C2CCC2)n[nH]1

{"conformer": "1", "shape": "C1-C2-N4-C5 179°; C2-N4-C5-C6 -180°; C6-C7-C8-C9 129°; hydrogen bond N13-H···O3 2.07 Å", "relative_energy_kj_per_mol": 0.00}
{"conformer": "2", "shape": "C1-C2-N4-C5 177°; C2-N4-C5-C6 -179°; C6-C7-C8-C9 -107°; hydrogen bond N13-H···O3 2.08 Å", "relative_energy_kj_per_mol": 0.12}
{"conformer": "3", "shape": "C1-C2-N4-C5 180°; C2-N4-C5-C6 -180°; C6-C7-C8-C9 -52°; hydrogen bond N13-H···O3 2.08 Å", "relative_energy_kj_per_mol": 0.35}
{"conformer": "4", "shape": "C1-C2-N4-C5 -180°; C2-N4-C5-C6 -179°; C6-C7-C8-C9 -76°; hydrogen bond N13-H···O3 2.08 Å", "relative_energy_kj_per_mol": 3.58}
{"conformer": "5", "shape": "C1-C2-N4-C5 -178°; C2-N4-C5-C6 179°; C6-C7-C8-C9 81°; hydrogen bond N13-H···O3 2.08 Å", "relative_energy_kj_per_mol": 5.69}

### N[C@@H](C(=O)NCB(O)O)c1ccco1

{"conformer": "1", "shape": "H15-N1-C2-C3 37°; N1-C2-C3-O4 -26°; C2-C3-N5-C6 171°; C3-N5-C6-B7 65°; N5-C6-B7-O8 133°; hydrogen bond O9-H···O4 1.80 Å", "relative_energy_kj_per_mol": 0.00}
{"conformer": "2", "shape": "H15-N1-C2-C3 38°; N1-C2-C3-O4 -12°; C2-C3-N5-C6 -171°; C3-N5-C6-B7 83°; N5-C6-B7-O8 175°", "relative_energy_kj_per_mol": 11.00}
{"conformer": "3", "shape": "H15-N1-C2-C3 36°; N1-C2-C3-O4 -23°; C2-C3-N5-C6 177°; C3-N5-C6-B7 -39°; N5-C6-B7-O8 -57°", "relative_energy_kj_per_mol": 15.19}
{"conformer": "4", "shape": "H15-N1-C2-C3 37°; N1-C2-C3-O4 -16°; C2-C3-N5-C6 -170°; C3-N5-C6-B7 95°; N5-C6-B7-O8 170°", "relative_energy_kj_per_mol": 21.36}

### C[C@@H](c1ncccn1)N1CC[C@@H](CN)S1

{"conformer": "1", "shape": "C1-C2-C3-N4 53°; C1-C2-N9-C10 176°; C11-C12-C13-N14 -179°; C12-C13-N14-H30 -67°", "relative_energy_kj_per_mol": 0.00}
{"conformer": "2", "shape": "C1-C2-C3-N4 53°; C1-C2-N9-C10 176°; C11-C12-C13-N14 180°; C12-C13-N14-H30 -58°", "relative_energy_kj_per_mol": 0.31}
{"conformer": "3", "shape": "C1-C2-C3-N4 51°; C1-C2-N9-C10 176°; C11-C12-C13-N14 64°; C12-C13-N14-H30 54°", "relative_energy_kj_per_mol": 1.36}
{"conformer": "4", "shape": "C1-C2-C3-N4 52°; C1-C2-N9-C10 178°; C11-C12-C13-N14 55°; C12-C13-N14-H30 177°", "relative_energy_kj_per_mol": 2.56}
{"conformer": "5", "shape": "C1-C2-C3-N4 55°; C1-C2-N9-C10 63°; C11-C12-C13-N14 52°; C12-C13-N14-H30 66°", "relative_energy_kj_per_mol": 3.50}